## Electron affinities of radicals (computed, gas phase, 298.15 K, ±0.5 kcal/mol)

radical: anion; electron affinity (kcal/mol)
[NH]C(=O)C1COCO1: [NH-]C(=O)C1COCO1; 74.5
NC(=O)[C]1COCO1: NC(=O)[C-]1COCO1; 30.4
COC(=O)C1=Nc2ccc([N+](=O)[O-])cc2[N]1: COC(=O)c1nc2ccc([N+](=O)[O-])cc2[n-]1; 97.6
[NH]C(O)CCl: [NH-]C(O)CCl; 40.6
NC([O])CCl: NC([O-])CCl; 58.7
CN(C)C[N]S(=O)(=O)c1cccc(C#N)c1: CN(C)C[N-]S(=O)(=O)c1cccc(C#N)c1; 84.2
NOC(=O)[CH]C(=O)O: NOC(=O)[CH-]C(=O)O; 76.3
NOC(=O)CC([O])=O: NOC(=O)CC(=O)[O-]; 92.0
[O]c1c[nH]c2cc([N+](=O)[O-])ccc12: O=[N+]([O-])c1ccc2c([O-])c[nH]c2c1; 50.7
O=[N+]([O-])c1ccc2c(c1)[N]C=C2O: O=[N+]([O-])c1ccc2c(O)c[n-]c2c1; 65.6
N#C[C]1CCN(Cl)C1: N#C[C-]1CCN(Cl)C1; 40.4